Calculated conformers (gas phase, atoms numbered as in the SMILES, hydrogens last, ±0.1 kcal/mol)

**C=C(C)/C=C(/O)Cc1ccc(C#N)cc1**

conformer	shape	energy above the lowest (kcal/mol)
1	C1-C2-C4-C5 -46°; C4-C5-O6-H22 -5°; C4-C5-C7-C8 104°; C5-C7-C8-C9 -128°	0.00
2	C1-C2-C4-C5 -52°; C4-C5-O6-H22 0°; C4-C5-C7-C8 -114°; C5-C7-C8-C9 -89°	0.55
3	C1-C2-C4-C5 52°; C4-C5-O6-H22 0°; C4-C5-C7-C8 113°; C5-C7-C8-C9 -75°	0.56
4	C1-C2-C4-C5 -54°; C4-C5-O6-H22 1°; C4-C5-C7-C8 -108°; C5-C7-C8-C9 -90°	0.57
5	C1-C2-C4-C5 -178°; C4-C5-O6-H22 0°; C4-C5-C7-C8 91°; C5-C7-C8-C9 37°	0.65

**CC(=O)O[C@H](F)CN(C)C**

conformer	shape	energy above the lowest (kcal/mol)
1	C1-C2-O4-C5 -177°; C2-O4-C5-F6 -132°; O4-C5-C7-N8 -63°; C5-C7-N8-C9 -73°	0.00
2	C1-C2-O4-C5 176°; C2-O4-C5-F6 -82°; O4-C5-C7-N8 -170°; C5-C7-N8-C9 -78°	0.30
3	C1-C2-O4-C5 177°; C2-O4-C5-F6 -84°; O4-C5-C7-N8 -71°; C5-C7-N8-C9 -149°	0.44
4	C1-C2-O4-C5 176°; C2-O4-C5-F6 -148°; O4-C5-C7-N8 -175°; C5-C7-N8-C9 153°	1.26
5	C1-C2-O4-C5 177°; C2-O4-C5-F6 -86°; O4-C5-C7-N8 -75°; C5-C7-N8-C9 -63°	1.27

**CC(=O)OCC(=S)OCC(F)(F)F**

conformer	shape	energy above the lowest (kcal/mol)
1	C1-C2-O4-C5 175°; C2-O4-C5-C6 -80°; O4-C5-C6-S7 -1°; C5-C6-O8-C9 180°; C6-O8-C9-C10 -179°	0.00
2	C1-C2-O4-C5 -177°; C2-O4-C5-C6 67°; O4-C5-C6-S7 -165°; C5-C6-O8-C9 -177°; C6-O8-C9-C10 179°	0.13
3	C1-C2-O4-C5 180°; C2-O4-C5-C6 -70°; O4-C5-C6-S7 168°; C5-C6-O8-C9 -179°; C6-O8-C9-C10 108°	1.67
4	C1-C2-O4-C5 -177°; C2-O4-C5-C6 70°; O4-C5-C6-S7 -168°; C5-C6-O8-C9 -178°; C6-O8-C9-C10 106°	1.81
5	C1-C2-O4-C5 180°; C2-O4-C5-C6 -165°; O4-C5-C6-S7 -133°; C5-C6-O8-C9 179°; C6-O8-C9-C10 177°	2.18

**CCNC(=O)CS(C)(=O)=O**

conformer	shape	energy above the lowest (kcal/mol)
1	C1-C2-N3-C4 79°; C2-N3-C4-O5 6°; N3-C4-C6-S7 58°; C4-C6-S7-C8 55°; hydrogen bond N3-H···O9 2.12 Å	0.00
2	C1-C2-N3-C4 -81°; C2-N3-C4-O5 0°; N3-C4-C6-S7 52°; C4-C6-S7-C8 55°; hydrogen bond N3-H···O9 2.12 Å	0.33
3	C1-C2-N3-C4 157°; C2-N3-C4-O5 -4°; N3-C4-C6-S7 -60°; C4-C6-S7-C8 -55°; hydrogen bond N3-H···O9 2.14 Å	0.65
4	C1-C2-N3-C4 146°; C2-N3-C4-O5 -3°; N3-C4-C6-S7 -58°; C4-C6-S7-C8 -55°; hydrogen bond N3-H···O10 2.13 Å	0.69
5	C1-C2-N3-C4 -81°; C2-N3-C4-O5 -7°; N3-C4-C6-S7 -49°; C4-C6-S7-C8 -178°; hydrogen bond N3-H···O9 2.09 Å	1.69

**O=C(O)[C@H](O)CBr**

conformer	shape	energy above the lowest (kcal/mol)
1	O1-C2-O3-H8 2°; O1-C2-C4-O5 3°; C2-C4-O5-H10 -11°; C2-C4-C6-Br7 56°; hydrogen bond O5-H···O1 2.09 Å	0.00
2	O1-C2-O3-H8 -179°; O1-C2-C4-O5 178°; C2-C4-O5-H10 -174°; C2-C4-C6-Br7 -179°; hydrogen bond O3-H···O5 1.91 Å	1.03
3	O1-C2-O3-H8 -180°; O1-C2-C4-O5 172°; C2-C4-O5-H10 -91°; C2-C4-C6-Br7 72°; hydrogen bond O3-H···O5 1.97 Å	1.10
4	O1-C2-O3-H8 -1°; O1-C2-C4-O5 -172°; C2-C4-O5-H10 -61°; C2-C4-C6-Br7 67°	1.51
5	O1-C2-O3-H8 0°; O1-C2-C4-O5 4°; C2-C4-O5-H10 -3°; C2-C4-C6-Br7 -175°; hydrogen bond O5-H···O1 2.06 Å	1.65

**O=C(Oc1ccccc1)c1oc(/N=N/c2cnccn2)nc1Cl**

conformer	shape	energy above the lowest (kcal/mol)
1	O1-C2-O3-C4 -1°; C2-O3-C4-C5 84°; O1-C2-C10-O11 -179°; O11-C12-N13-N14 1°; N13-N14-C15-C16 -14°	0.00
2	O1-C2-O3-C4 -1°; C2-O3-C4-C5 -130°; O1-C2-C10-O11 -3°; O11-C12-N13-N14 -1°; N13-N14-C15-C16 5°	0.05
3	O1-C2-O3-C4 0°; C2-O3-C4-C5 124°; O1-C2-C10-O11 1°; O11-C12-N13-N14 -2°; N13-N14-C15-C16 167°	0.38
4	O1-C2-O3-C4 0°; C2-O3-C4-C5 -87°; O1-C2-C10-O11 179°; O11-C12-N13-N14 4°; N13-N14-C15-C16 -162°	0.57
5	O1-C2-O3-C4 0°; C2-O3-C4-C5 120°; O1-C2-C10-O11 -180°; O11-C12-N13-N14 175°; N13-N14-C15-C16 -22°	0.65